Electron affinities of radicals (calculated, gas phase, 298.15 K, ±2 kJ/mol)

radical: anion; electron affinity (kJ/mol)
- CN(C)[CH]C(=O)C=CCC(C)(C)C: CN(C)[CH-]C(=O)C=CCC(C)(C)C; 129
- C=C[C](NC=CNC(C)=O)C(C)=O: C=C[C-](NC=CNC(C)=O)C(C)=O; 168
- C=CC([N]C=CNC(C)=O)C(C)=O: C=CC([N-]C=CNC(C)=O)C(C)=O; 174
- COC(=O)[C]1COC(F)C1: COC(=O)[C-]1COC(F)C1; 175
- CC(=O)[CH]N=CCO: CC(=O)[CH-]N=CCO; 202
- [CH2]C(=O)NC=CNC(C=C)C(C)=O: C=CC(NC=CNC([CH2-])=O)C(C)=O; 202
- O=CN1CCC(C2CC2)[CH]C1=O: O=CN1CCC(C2CC2)[CH-]C1=O; 213
- C=CC(NC=C[N]C(C)=O)C(C)=O: C=CC(NC=C[N-]C(C)=O)C(C)=O; 214
- [CH2]C(=O)CC(=O)OC=C: C=COC(=O)CC([CH2-])=O; 215
- [CH2]C(=O)CN=CCO: [CH2-]C(=O)CN=CCO; 231
- [CH2]C(=O)C(C=C)NC=CNC(C)=O: C=CC(NC=CNC(C)=O)C([CH2-])=O; 236
- CC(=O)CN=CC[O]: CC(=O)CN=CC[O-]; 244
- [CH2]S(=O)(=O)CC(=O)C=CC1CO1: [CH2-]S(=O)(=O)CC(=O)C=CC1CO1; 249
- C=COC(=O)[CH]C(C)=O: C=COC(=O)[CH-]C(C)=O; 296
- CS(=O)(=O)[CH]C(=O)C=CC1CO1: CS(=O)(=O)[CH-]C(=O)C=CC1CO1; 332